## Computed bonds broken and formed (isolated molecules, 298.15 K, bond dissociation enthalpies in kcal/mol, ±0.5 kcal/mol)

O=CN1CC1 + water, O -> formic acid, O=CO + C1CN1; broken C-N in O=CN1CC1 83.6, O-H in water, O 118.6; formed C-O in formic acid, O=CO 109.2, N-H in C1CN1 93.6; ΔH 202.2 - 202.8 = -0.6 kcal/mol

CS(=O)(=O)CC=CC(=O)CC(=O)O + methane, C -> CCC(=O)C=CCS(C)(=O)=O + formic acid, O=CO; broken C-C in CS(=O)(=O)CC=CC(=O)CC(=O)O 85.6, C-H in methane, C 104.7; formed C-C in CCC(=O)C=CCS(C)(=O)=O 84.2, C-H in formic acid, O=CO 98.4; ΔH 190.3 - 182.6 = 7.7 kcal/mol